## Bond lengths and angles, computed (gas phase, atoms numbered as in the SMILES, hydrogens last)

### CC(=O)[C@H]1C[C@@H]1c1ccc(Cl)cc1

bond: length (Å)
C1-C2: 1.504
C2=O3: 1.214
C2-C4: 1.487
C4-C5: 1.506
C5-C6: 1.490
C6-C7: 1.482
C7:C8: 1.395
C8:C9: 1.390
C9:C10: 1.387
C10-Cl11: 1.732
C10:C12: 1.389
C12:C13: 1.388
C6-C4: 1.525
C13:C7: 1.397

angle: value (degrees)
C1-C2-O3: 122.3
C1-C2-C4: 116.4
O3-C2-C4: 121.2
C2-C4-C5: 117.5
C2-C4-C6: 116.4
C5-C4-C6: 58.9
C4-C5-C6: 61.2
C5-C6-C7: 121.9
C5-C6-C4: 59.9
C7-C6-C4: 119.7
C6-C7-C8: 119.5
C6-C7-C13: 122.3
C8-C7-C13: 118.3
C7-C8-C9: 121.3

### CC(=O)C[C@H]1C[C@H]1C1CCC1

bond: length (Å)
C1-C2: 1.507
C2=O3: 1.212
C2-C4: 1.515
C4-C5: 1.512
C5-C6: 1.504
C6-C7: 1.506
C7-C8: 1.497
C8-C9: 1.547
C9-C10: 1.544
C10-C11: 1.544
C7-C5: 1.510
C11-C8: 1.549

angle: value (degrees)
C1-C2-O3: 121.6
C1-C2-C4: 117.1
O3-C2-C4: 121.3
C2-C4-C5: 113.5
C4-C5-C6: 119.6
C4-C5-C7: 120.8
C6-C5-C7: 60.0
C5-C6-C7: 60.2
C6-C7-C8: 120.7
C6-C7-C5: 59.8
C8-C7-C5: 122.0
C7-C8-C9: 118.3
C7-C8-C11: 119.1
C9-C8-C11: 87.9

### CC(=O)C[C@H]1C[C@@H]1C=O

bond: length (Å)
C1-C2: 1.507
C2=O3: 1.210
C2-C4: 1.518
C4-C5: 1.497
C5-C6: 1.486
C6-C7: 1.513
C7-C8: 1.477
C8=O9: 1.211
C7-C5: 1.515

angle: value (degrees)
C1-C2-O3: 122.1
C1-C2-C4: 115.9
O3-C2-C4: 122.0
C2-C4-C5: 113.6
C4-C5-C6: 120.6
C4-C5-C7: 118.4
C6-C5-C7: 60.6
C5-C6-C7: 60.7
C6-C7-C8: 117.6
C6-C7-C5: 58.8
C8-C7-C5: 116.0
C7-C8-O9: 123.4